## Heats of reaction (calculated, gas phase, 298.15 K, ±2 to 5 kJ/mol)

reaction: ΔH (kJ/mol)
- O=C(NCCO)NCc1ccccc1 → O=CCNC(=O)NCc1ccccc1 + [H][H] (hydrogen): 76.2
- O=C(NCCO)NCc1ccccc1 + C (methane) → CCO (ethanol) + CNC(=O)NCc1ccccc1: 27.7
- C=Cc1nc2ccccc2[nH]1 + [H][H] (hydrogen) → CCc1nc2ccccc2[nH]1: -118.1
- C=Cc1nc2ccccc2[nH]1 + Cl (hydrogen chloride) → CC(Cl)c1nc2ccccc2[nH]1: -59.1
- CP(C)BCB(O)O + ClCl (chlorine) → CP(C)BC(Cl)B(O)O + Cl (hydrogen chloride): -118.3
- CP(C)BCB(O)O + ClCl (chlorine) → CP(BCB(O)O)CCl + Cl (hydrogen chloride): -109.6
- C=CCOC(=O)C(O)C(=O)O + CN (methylamine) → C=CCOC(=O)C(O)C(=O)NC + O (water): -42.1
- C=CCOC(=O)C(O)C(=O)O + O (water) → CC(O)COC(=O)C(O)C(=O)O: -51.0
- O=C(OC1(C(=O)OCBr)CCCCCC1)C1CNCCCO1 + O (water) → O=C(O)C1CNCCCO1 + O=C(OCBr)C1(O)CCCCCC1: 8.4
- O=C(OC1(C(=O)OCBr)CCCCCC1)C1CNCCCO1 + Cl (hydrogen chloride) → O=C(OC1(C(=O)OCCl)CCCCCC1)C1CNCCCO1 + Br (hydrogen bromide): 12.7
- O=CC1NCCS1 + NO (hydroxylamine) → ON=CC1NCCS1 + O (water): -49.8
- O=CC1NCCS1 + OO (hydrogen peroxide) → O=CC1NCCS1=O + O (water): -210.9
- C=CC[SiH2]OCB(O)O + O (water) → OCCC[SiH2]OCB(O)O: -31.7
- C=CC[SiH2]OCB(O)O + O (water) → CC(O)C[SiH2]OCB(O)O: -52.9
- CSc1ccc2ccc(CO)nc2c1 + ClCl (chlorine) → CSc1ccc2ccc(C(O)Cl)nc2c1 + Cl (hydrogen chloride): -139.1
- CSc1ccc2ccc(CO)nc2c1 + O[N+](=O)[O-] (nitric acid) → CSc1ccc2ccc(CO)nc2c1[N+](=O)[O-] + O (water): -90.0